Computed vibrations (isolated molecules, harmonic):

C#C[C@@H]1CCC[C@H]1CCc1cccc(CCc2ccccc2)c1, C23H26:

Frequencies (harmonic, cm-1): 15, 27, 34, 39, 54, 60, 71, 81, 116, 118, 120, 140, 160, 231, 242, 247, 281, 338, 350, 362, 397, 413, 416, 461, 488, 502, 515, 528, 534, 557, 594, 621, 628, 640, 646, 661, 711, 718, 740, 765, 768, 777, 780, 805, 841, 861, 883, 907, 915, 918, 926, 938, 945, 955, 976, 988, 989, 994, 1005, 1017, 1019, 1024, 1029, 1044, 1050, 1057, 1087, 1096, 1108, 1119, 1145, 1146, 1162, 1173, 1180, 1195, 1199, 1200, 1220, 1227, 1236, 1260, 1268, 1282, 1294, 1302, 1320, 1325, 1327, 1332, 1338, 1342, 1346, 1350, 1366, 1373, 1378, 1382, 1405, 1478, 1486, 1487, 1490, 1493, 1496, 1500, 1505, 1521, 1526, 1533, 1631, 1636, 1653, 1656, 2167, 3004, 3009, 3021, 3033, 3036, 3036, 3040, 3055, 3063, 3065, 3083, 3086, 3093, 3094, 3108, 3120, 3155, 3162, 3163, 3169, 3171, 3184, 3192, 3193, 3204, 3457
Zero-point energy: 267.0 kcal/mol
Entropy at 298.15 K (vibrations below 60 cm^-1 counted as 60): 641.1 J/(mol K)
Rotational constants (GHz): 0.370, 0.174, 0.128

C#C[C@@H]1CCC[C@@H]1N(C)[C@@]12CCCC[C@H]1SCSC2, C16H25NS2:

Frequencies (harmonic, cm-1): 6, 34, 66, 72, 106, 132, 138, 142, 155, 166, 198, 218, 244, 252, 266, 299, 310, 326, 336, 358, 395, 423, 431, 451, 493, 496, 530, 564, 619, 633, 642, 648, 676, 682, 711, 761, 782, 791, 798, 821, 828, 834, 850, 863, 882, 911, 913, 937, 970, 977, 991, 1006, 1040, 1043, 1063, 1066, 1083, 1100, 1112, 1117, 1141, 1148, 1154, 1166, 1180, 1193, 1204, 1214, 1240, 1242, 1254, 1267, 1281, 1287, 1298, 1304, 1312, 1314, 1335, 1340, 1352, 1362, 1368, 1370, 1377, 1384, 1395, 1442, 1458, 1469, 1470, 1482, 1489, 1492, 1496, 1500, 1501, 1513, 1518, 1532, 2161, 3009, 3020, 3035, 3042, 3048, 3050, 3057, 3062, 3063, 3065, 3069, 3070, 3076, 3076, 3087, 3092, 3099, 3103, 3109, 3116, 3118, 3121, 3127, 3165, 3462
Zero-point energy: 241.7 kcal/mol
Entropy at 298.15 K (vibrations below 60 cm^-1 counted as 60): 582.6 J/(mol K)
Rotational constants (GHz): 0.431, 0.285, 0.251

C#C[C@@H]1CCC[C@@H]1SCN(Cc1nnon1)c1nnn[nH]1, C11H14N8OS:

Frequencies (harmonic, cm-1): 26, 32, 38, 44, 48, 79, 86, 106, 112, 128, 160, 193, 207, 224, 247, 264, 288, 325, 342, 360, 393, 411, 510, 564, 601, 629, 651, 654, 660, 667, 668, 707, 710, 725, 757, 760, 781, 796, 831, 837, 907, 916, 935, 942, 964, 968, 1007, 1008, 1027, 1042, 1049, 1059, 1064, 1086, 1093, 1126, 1155, 1170, 1174, 1207, 1232, 1250, 1264, 1273, 1286, 1294, 1296, 1301, 1323, 1336, 1338, 1357, 1376, 1401, 1415, 1469, 1474, 1484, 1490, 1490, 1497, 1517, 1604, 1623, 2165, 3014, 3017, 3056, 3057, 3070, 3076, 3105, 3108, 3112, 3115, 3121, 3132, 3454, 3584
Zero-point energy: 167.4 kcal/mol
Entropy at 298.15 K (vibrations below 60 cm^-1 counted as 60): 602.7 J/(mol K)
Rotational constants (GHz): 0.314, 0.286, 0.180

C#C[C@@H]1CCC[C@@]23CC[C@@H](F)[C@@H](CN)[C@H]2C[C@H](C=C)C[C@H]13, C19H28FN:

Frequencies (harmonic, cm-1): 56, 63, 70, 76, 106, 110, 120, 146, 184, 187, 207, 223, 245, 272, 287, 288, 301, 313, 344, 358, 362, 364, 390, 393, 438, 450, 470, 509, 535, 569, 580, 614, 625, 636, 650, 675, 693, 717, 746, 795, 814, 821, 831, 873, 879, 883, 908, 914, 933, 939, 954, 979, 1001, 1002, 1013, 1018, 1030, 1034, 1036, 1072, 1079, 1086, 1097, 1104, 1110, 1122, 1140, 1145, 1169, 1181, 1182, 1197, 1214, 1220, 1232, 1243, 1265, 1271, 1284, 1295, 1305, 1312, 1315, 1320, 1330, 1336, 1342, 1347, 1358, 1366, 1371, 1375, 1378, 1388, 1392, 1396, 1410, 1415, 1430, 1434, 1457, 1465, 1485, 1488, 1496, 1503, 1505, 1509, 1518, 1525, 1660, 1692, 2164, 2967, 2978, 3010, 3015, 3022, 3027, 3030, 3032, 3034, 3036, 3042, 3043, 3043, 3053, 3072, 3078, 3080, 3081, 3091, 3096, 3122, 3131, 3135, 3142, 3233, 3460, 3499, 3585
Zero-point energy: 275.4 kcal/mol
Entropy at 298.15 K (vibrations below 60 cm^-1 counted as 60): 594.2 J/(mol K)
Rotational constants (GHz): 0.358, 0.278, 0.201

C#C[C@@H]1CCC[C@@]23CC[C@H](F)[C@@H](CN)[C@H]2C[C@H](C=C)C[C@@H]13, C19H28FN:

Frequencies (harmonic, cm-1): 51, 64, 71, 79, 100, 116, 129, 154, 163, 180, 204, 219, 230, 266, 270, 280, 300, 332, 346, 350, 365, 383, 386, 425, 436, 450, 479, 492, 521, 549, 556, 624, 636, 647, 672, 674, 703, 706, 738, 794, 817, 823, 843, 865, 873, 891, 912, 916, 929, 937, 960, 970, 980, 999, 1005, 1009, 1028, 1028, 1039, 1050, 1066, 1079, 1094, 1097, 1108, 1112, 1130, 1149, 1154, 1162, 1179, 1189, 1209, 1214, 1224, 1233, 1266, 1284, 1286, 1298, 1308, 1317, 1321, 1330, 1341, 1344, 1355, 1360, 1364, 1368, 1376, 1379, 1386, 1388, 1392, 1398, 1401, 1413, 1416, 1419, 1434, 1469, 1476, 1486, 1488, 1493, 1500, 1507, 1514, 1524, 1659, 1687, 2163, 3003, 3012, 3014, 3018, 3020, 3023, 3026, 3034, 3038, 3040, 3041, 3044, 3046, 3068, 3073, 3080, 3084, 3088, 3092, 3094, 3118, 3129, 3137, 3152, 3231, 3461, 3501, 3589
Zero-point energy: 275.3 kcal/mol
Entropy at 298.15 K (vibrations below 60 cm^-1 counted as 60): 594.2 J/(mol K)
Rotational constants (GHz): 0.365, 0.281, 0.217

C#C[C@@H]1CCC[C@@H]2[C@@H]1C[C@H]2F, C10H13F:

Frequencies (harmonic, cm-1): 88, 105, 162, 192, 243, 284, 320, 371, 411, 426, 484, 498, 569, 602, 643, 650, 682, 780, 808, 846, 860, 904, 926, 971, 986, 1013, 1059, 1079, 1088, 1119, 1130, 1149, 1182, 1195, 1215, 1229, 1242, 1269, 1281, 1295, 1310, 1349, 1355, 1370, 1380, 1388, 1415, 1448, 1488, 1492, 1501, 1506, 2168, 3020, 3023, 3029, 3033, 3035, 3049, 3073, 3076, 3083, 3088, 3092, 3146, 3462
Zero-point energy: 129.7 kcal/mol
Entropy at 298.15 K (vibrations below 60 cm^-1 counted as 60): 401.5 J/(mol K)
Rotational constants (GHz): 1.557, 0.924, 0.735